**Bonds broken and formed (computed, gas phase, 298.15 K, bond dissociation enthalpies in kJ/mol, machine-learned potential, ±2 kJ/mol)**

CC(=O)OC1CC1C1CCC1 + hydrogen bromide, Br -> BrC1CC1C1CCC1 + acetic acid, CC(=O)O: ΔH -14.9 kJ/mol
  broken: C-O in CC(=O)OC1CC1C1CCC1 403.6, Br-H in hydrogen bromide, Br 364.7
  formed: C-Br in BrC1CC1C1CCC1 325.9, O-H in acetic acid, CC(=O)O 457.3